# Conformers (computed, isolated molecules, atoms numbered as in the SMILES, hydrogens last, ±0.1 kcal/mol)

## CC(C)C(=O)CC(=O)CCl

conformer: shape, ΔE (kcal/mol)
1: C1-C2-C4-O5 -95°; C2-C4-C6-C7 -168°; C4-C6-C7-O8 -121°; C6-C7-C9-Cl10 34°, 0.00
2: C1-C2-C4-O5 -109°; C2-C4-C6-C7 -116°; C4-C6-C7-O8 99°; C6-C7-C9-Cl10 -67°, 0.62
3: C1-C2-C4-O5 -94°; C2-C4-C6-C7 -160°; C4-C6-C7-O8 108°; C6-C7-C9-Cl10 -48°, 0.63
4: C1-C2-C4-O5 135°; C2-C4-C6-C7 -166°; C4-C6-C7-O8 -121°; C6-C7-C9-Cl10 32°, 0.69
5: C1-C2-C4-O5 -14°; C2-C4-C6-C7 -113°; C4-C6-C7-O8 94°; C6-C7-C9-Cl10 -65°, 1.00

## O=C(O)CC[SiH3]

1: O1-C2-O3-H7 0°; O1-C2-C4-C5 0°; C2-C4-C5-Si6 180°, 0.00
2: O1-C2-O3-H7 -1°; O1-C2-C4-C5 -13°; C2-C4-C5-Si6 -75°, 0.49
3: O1-C2-O3-H7 1°; O1-C2-C4-C5 -98°; C2-C4-C5-Si6 179°, 0.88
4: O1-C2-O3-H7 0°; O1-C2-C4-C5 -126°; C2-C4-C5-Si6 62°, 1.31
5: O1-C2-O3-H7 -180°; O1-C2-C4-C5 0°; C2-C4-C5-Si6 180°, 4.88

## N#C[C@](N)(O)C[N+](=O)[O-]

1: C2-C3-N4-H10 -169°; C2-C3-O5-H12 -67°; C2-C3-C6-N7 61°; C3-C6-N7-O8 -159°; hydrogen bond O5-H···O9 1.97 Å, 0.00
2: C2-C3-N4-H10 55°; C2-C3-O5-H12 -166°; C2-C3-C6-N7 -175°; C3-C6-N7-O8 -57°; hydrogen bond O5-H···O8 2.00 Å, 0.33
3: C2-C3-N4-H10 157°; C2-C3-O5-H12 85°; C2-C3-C6-N7 174°; C3-C6-N7-O8 -119°; hydrogen bond N4-H···O9 2.13 Å, 1.12
4: C2-C3-N4-H10 -80°; C2-C3-O5-H12 -69°; C2-C3-C6-N7 55°; C3-C6-N7-O8 37°; hydrogen bond O5-H···O8 2.00 Å, 1.20
5: C2-C3-N4-H10 169°; C2-C3-O5-H12 77°; C2-C3-C6-N7 -55°; C3-C6-N7-O8 -62°, 2.35

## O=C=C(CCF)CC(=O)O

1: C2-C3-C4-C5 121°; C3-C4-C5-F6 68°; C2-C3-C7-C8 -97°; C3-C7-C8-O9 17°; C7-C8-O10-H17 -179°, 0.00
2: C2-C3-C4-C5 -112°; C3-C4-C5-F6 -64°; C2-C3-C7-C8 -116°; C3-C7-C8-O9 5°; C7-C8-O10-H17 -180°, 0.12
3: C2-C3-C4-C5 -59°; C3-C4-C5-F6 63°; C2-C3-C7-C8 117°; C3-C7-C8-O9 5°; C7-C8-O10-H17 -179°, 0.50
4: C2-C3-C4-C5 -106°; C3-C4-C5-F6 -173°; C2-C3-C7-C8 -111°; C3-C7-C8-O9 5°; C7-C8-O10-H17 -179°, 1.22
5: C2-C3-C4-C5 64°; C3-C4-C5-F6 -179°; C2-C3-C7-C8 -116°; C3-C7-C8-O9 4°; C7-C8-O10-H17 -180°, 1.24

## COC(=O)OC(=O)c1cncc(O[C@H](C)C(F)F)c1SC

1: C1-O2-C3-O4 -3°; O2-C3-O5-C6 -89°; C3-O5-C6-O7 4°; O5-C6-C8-C9 -135°; C11-C12-O13-C14 109°, 0.00
2: C1-O2-C3-O4 1°; O2-C3-O5-C6 -166°; C3-O5-C6-O7 -154°; O5-C6-C8-C9 -138°; C11-C12-O13-C14 -10°, 0.15
3: C1-O2-C3-O4 4°; O2-C3-O5-C6 85°; C3-O5-C6-O7 -2°; O5-C6-C8-C9 -34°; C11-C12-O13-C14 -111°, 0.18
4: C1-O2-C3-O4 5°; O2-C3-O5-C6 58°; C3-O5-C6-O7 15°; O5-C6-C8-C9 -129°; C11-C12-O13-C14 -109°, 0.41
5: C1-O2-C3-O4 -1°; O2-C3-O5-C6 140°; C3-O5-C6-O7 -12°; O5-C6-C8-C9 -119°; C11-C12-O13-C14 -40°, 1.35

## NC(=O)O/N=C(/C=O)n1c(N)nc(C(F)(F)F)c1N

1: H20-N1-C2-O3 -174°; N1-C2-O4-N5 -7°; C2-O4-N5-C6 178°; N5-C6-C7-O8 -175°; N5-C6-N9-C10 53°; hydrogen bond N19-H···O8 2.20 Å, 0.00
2: H20-N1-C2-O3 -174°; N1-C2-O4-N5 -8°; C2-O4-N5-C6 180°; N5-C6-C7-O8 -178°; N5-C6-N9-C10 -130°; hydrogen bond N11-H···O8 2.18 Å, 0.45
3: H20-N1-C2-O3 164°; N1-C2-O4-N5 178°; C2-O4-N5-C6 -176°; N5-C6-C7-O8 -180°; N5-C6-N9-C10 -54°; hydrogen bond N19-H···O8 2.19 Å, 1.01
4: H20-N1-C2-O3 -167°; N1-C2-O4-N5 179°; C2-O4-N5-C6 174°; N5-C6-C7-O8 178°; N5-C6-N9-C10 -52°; hydrogen bond N19-H···O8 2.22 Å, 2.41